Vibrations (calculated, gas phase, harmonic):

**CO[C@H](N[C@@]1(F)C[C@H]1C)/C(=N/O)N(C)C, C9H18FN3O2**

Frequencies (harmonic, cm-1): 31, 40, 61, 81, 109, 118, 123, 156, 162, 166, 202, 208, 219, 230, 266, 289, 304, 331, 361, 368, 398, 423, 438, 473, 514, 531, 608, 651, 738, 742, 750, 820, 855, 893, 914, 941, 985, 1017, 1027, 1043, 1064, 1096, 1107, 1127, 1136, 1142, 1157, 1164, 1182, 1195, 1205, 1211, 1229, 1284, 1348, 1366, 1399, 1402, 1417, 1424, 1433, 1459, 1466, 1485, 1495, 1496, 1498, 1499, 1503, 1511, 1515, 1521, 1531, 1536, 1705, 3014, 3024, 3029, 3043, 3069, 3085, 3086, 3092, 3116, 3129, 3143, 3149, 3158, 3169, 3171, 3250, 3540, 3848
Zero-point energy: 175.8 kcal/mol
Entropy at 298.15 K (vibrations below 60 cm^-1 counted as 60): 555.9 J/(mol K)
Rotational constants (GHz): 1.005, 0.375, 0.331

**CO[C@H](N[C@H]1C[C@H](Br)[C@H]2CCC[C@]23CCC[C@@H]13)c1cccnc1, C19H27BrN2O**

Frequencies (harmonic, cm-1): 5, 21, 31, 40, 53, 74, 98, 119, 128, 149, 158, 167, 176, 208, 224, 237, 249, 255, 280, 300, 330, 391, 405, 410, 427, 434, 501, 506, 552, 581, 586, 625, 639, 672, 699, 722, 730, 741, 743, 780, 810, 820, 829, 852, 873, 876, 899, 906, 914, 928, 950, 967, 979, 983, 989, 1003, 1009, 1021, 1035, 1044, 1053, 1059, 1064, 1095, 1109, 1117, 1126, 1127, 1133, 1145, 1152, 1177, 1186, 1189, 1204, 1210, 1222, 1232, 1238, 1245, 1246, 1258, 1259, 1276, 1278, 1285, 1299, 1304, 1317, 1326, 1331, 1339, 1342, 1347, 1360, 1362, 1369, 1383, 1386, 1393, 1402, 1423, 1457, 1480, 1490, 1492, 1495, 1500, 1500, 1510, 1512, 1513, 1519, 1520, 1531, 1625, 1641, 2974, 2999, 3004, 3005, 3036, 3040, 3041, 3047, 3055, 3060, 3062, 3067, 3069, 3087, 3093, 3094, 3094, 3109, 3114, 3115, 3130, 3142, 3152, 3176, 3190, 3207, 3523
Zero-point energy: 274.4 kcal/mol
Entropy at 298.15 K (vibrations below 60 cm^-1 counted as 60): 640.4 J/(mol K)
Rotational constants (GHz): 0.267, 0.143, 0.123

**CO[C@H](N[C@H]1C[C@H](Br)[C@H]2CCC[C@@]23CCC[C@H]13)c1cccnc1, C19H27BrN2O**

Frequencies (harmonic, cm-1): 16, 23, 38, 43, 77, 81, 106, 122, 152, 157, 163, 166, 183, 196, 219, 236, 244, 254, 272, 294, 338, 400, 408, 430, 444, 459, 479, 509, 538, 575, 593, 625, 626, 641, 665, 684, 726, 733, 754, 762, 777, 814, 823, 869, 886, 888, 894, 908, 930, 949, 950, 976, 978, 986, 996, 1008, 1009, 1016, 1023, 1031, 1044, 1054, 1059, 1076, 1112, 1121, 1128, 1139, 1172, 1176, 1181, 1186, 1193, 1201, 1205, 1209, 1224, 1230, 1236, 1244, 1249, 1256, 1267, 1270, 1276, 1289, 1301, 1308, 1320, 1321, 1324, 1330, 1338, 1345, 1346, 1358, 1368, 1376, 1388, 1391, 1457, 1461, 1466, 1480, 1490, 1491, 1496, 1500, 1504, 1507, 1512, 1513, 1519, 1522, 1525, 1625, 1642, 2958, 2968, 2999, 3003, 3011, 3043, 3044, 3046, 3047, 3058, 3064, 3069, 3070, 3093, 3094, 3094, 3100, 3110, 3110, 3120, 3125, 3142, 3156, 3175, 3188, 3206, 3516
Zero-point energy: 274.6 kcal/mol
Entropy at 298.15 K (vibrations below 60 cm^-1 counted as 60): 636.6 J/(mol K)
Rotational constants (GHz): 0.312, 0.116, 0.098